**Reaction energies, calculated (gas phase, 298.15 K, ±0.03 eV)**

reaction	type	reaction enthalpy (eV)
C=Cc1c[nH]c2cc(CC)ccc12 + hydrogen chloride, Cl → CCc1ccc2c(CCCl)c[nH]c2c1	addition of hydrogen chloride to the C=C bond	-0.559
C=Cc1c[nH]c2cc(CC)ccc12 + nitric acid, O[N+](=O)[O-] → C=Cc1c([N+](=O)[O-])[nH]c2cc(CC)ccc12 + water, O	nitration of the aromatic ring with nitric acid	-1.295
C=Cc1c[nH]c2cc(CC)ccc12 + hydrogen chloride, Cl → CCc1ccc2c(C(C)Cl)c[nH]c2c1	addition of hydrogen chloride to the C=C bond	-0.627
C=Cc1c[nH]c2cc(CC)ccc12 + hydrogen bromide, Br → CCc1ccc2c(C(C)Br)c[nH]c2c1	addition of hydrogen bromide to the C=C bond	-0.720